# Computed proton affinities of Fc1nc(C2CC2)cs1 (gas phase, 298.15 K, ±2 kJ/mol)

ion formed,atom,proton affinity (kJ/mol)
Fc1[nH+]c(C2CC2)cs1,N,886